**Computed deprotonation enthalpies (gas phase, 298.15 K, machine-learned potential, ±0.5 kcal/mol)**

**O=C1CCCC1c1ccccc1**

ion formed: atom, deprotonation enthalpy (kcal/mol)
O=C1CCC[C-]1c1ccccc1: C, 347.3
O=C1[CH-]CCC1c1ccccc1: C, 361.2

**O=C1CCCC1c1ccncc1**

O=C1CCC[C-]1c1ccncc1: C, 339.5
O=C1[CH-]CCC1c1ccncc1: C, 356.8